Tautomeric equilibria, calculated (isolated molecules, 298.15 K, machine-learned potential, ±1.7 kJ/mol)

| tautomer A | tautomer B | ΔH (A to B) (kJ/mol) | ΔG (A to B) (kJ/mol) | B at equilibrium (%) |
| --- | --- | --- | --- | --- |
| O=C(O)C1CCC(F)C1 | OC(O)=C1CCC(F)C1 | 103 | 101 | <1 |
| O=C(O)C1CCC(O)C1 | OC(O)=C1CCC(O)C1 | 108 | 102 | <1 |
| O=C(O)C1CCC(S)C1 | OC(O)=C1CCC(S)C1 | 101 | 97 | <1 |
| carboxycyclopentane, O=C(O)C1CCCC1 | OC(O)=C1CCCC1 | 102 | 99 | <1 |
| O=CC1CCC(C=O)C1 | O=CC1CCC(=CO)C1 | 32 | 31 | <1 |
| O=CC1CCC(C=O)C1 | OC=C1CCC(=CO)C1 | 67 | 66 | <1 |
| O=CC1CCC(S)C1 | OC=C1CCC(S)C1 | 29 | 29 | <1 |
| O=[N+]([O-])C1CCC(S)C1 | [O-][N+](O)=C1CCC(S)C1 | 41 | 40 | <1 |
| nitrocyclopentane, O=[N+]([O-])C1CCCC1 | [O-][N+](O)=C1CCCC1 | 41 | 40 | <1 |
| carbamoylcyclohexane, NC(=O)C1CCCCC1 | N=C(O)C1CCCCC1 | 48 | 51 | <1 |
| carbamoylcyclohexane, NC(=O)C1CCCCC1 | NC(O)=C1CCCCC1 | 101 | 104 | <1 |
| carboxycyclohexane, O=C(O)C1CCCCC1 | OC(O)=C1CCCCC1 | 108 | 105 | <1 |
| formylcyclohexane, O=CC1CCCCC1 | OC=C1CCCCC1 | 33 | 33 | <1 |
| CC(=O)NC1CCCO1 | CC(O)=NC1CCCO1 | 37 | 41 | <1 |
| CC(=O)NC1CCCO1 | C=C(O)NC1CCCO1 | 99 | 103 | <1 |